Isomers of C12H12FNO, calculated (isolated molecules, 298.15 K, ±0.011 eV):

isomer: ΔH relative to the lowest isomer listed (eV)
C=C/C=C(\CN)C(=O)c1ccc(F)cc1: 0.000
C=C/C=C(/CN)C(=O)c1ccc(F)cc1: 0.052